Calculated heats of reaction (gas phase, 298.15 K, ±3 kJ/mol):

{"reaction": "O=Cc1cccc(CO)c1 + hydrogen, [H][H] -> OCc1cccc(CO)c1", "type": "hydrogenation of the C=O bond", "heat_of_reaction_kj_per_mol": -56, "delta_g_kj_per_mol": -20}
{"reaction": "O=Cc1cccc(S)c1 + hydrogen peroxide, OO -> O=C(O)c1cccc(S)c1 + water, O", "type": "oxidation of the C(=O)-H group with hydrogen peroxide", "heat_of_reaction_kj_per_mol": -364, "delta_g_kj_per_mol": -359}
{"reaction": "O=Cc1cccc([N+](=O)[O-])c1 + methane, C -> formaldehyde, C=O + Cc1cccc([N+](=O)[O-])c1", "type": "exchange of groups with methane", "heat_of_reaction_kj_per_mol": 45, "delta_g_kj_per_mol": 36}
{"reaction": "O=[N+]([O-])c1ccc(-c2cccc(CCl)c2)cc1 + methane, C -> chloromethane, CCl + Cc1cccc(-c2ccc([N+](=O)[O-])cc2)c1", "type": "exchange of groups with methane", "heat_of_reaction_kj_per_mol": 12, "delta_g_kj_per_mol": 3}